Reaction enthalpies from bond strengths, calculated (isolated molecules, 298.15 K, bond dissociation enthalpies in kJ/mol, ±2 kJ/mol):

C=CCCC(C)OC(=O)CC(F)(F)F + chlorine (ClCl) -> hydrogen chloride (Cl) + C=CCCC(C)OC(=O)C(Cl)C(F)(F)F; broken H-C in C=CCCC(C)OC(=O)CC(F)(F)F 425.7, Cl-Cl in chlorine (ClCl) 242.0; formed H-Cl in hydrogen chloride (Cl) 431.1, C-Cl in C=CCCC(C)OC(=O)C(Cl)C(F)(F)F 326.5; ΔH 667.7 - 757.6 = -89.9 kJ/mol

C=CC(O)C(=O)OCC(C)=O + chloromethane (CCl) -> C=CC(O)C(=O)OC + CC(=O)CCl; broken O-C in C=CC(O)C(=O)OCC(C)=O 355.7, C-Cl in chloromethane (CCl) 349.7; formed O-C in C=CC(O)C(=O)OC 380.2, C-Cl in CC(=O)CCl 318.9; ΔH 705.4 - 699.1 = 6.3 kJ/mol

benzoic acid (O=C(O)c1ccccc1) + bromine (BrBr) -> hydrogen bromide (Br) + O=C(O)c1ccccc1Br; broken H-C in benzoic acid (O=C(O)c1ccccc1) 476.2, Br-Br in bromine (BrBr) 192.5; formed H-Br in hydrogen bromide (Br) 364.7, C-Br in O=C(O)c1ccccc1Br 323.5; ΔH 668.7 - 688.2 = -19.5 kJ/mol

CSCOC(=S)Cc1cccs1 + methane (C) -> 2-methylthiophene (Cc1cccs1) + CSCOC(C)=S; broken C-C in CSCOC(=S)Cc1cccs1 405.9, C-H in methane (C) 438.0; formed C-C in 2-methylthiophene (Cc1cccs1) 453.0, C-H in CSCOC(C)=S 380.2; ΔH 843.9 - 833.2 = 10.7 kJ/mol